Calculated bond strengths (gas phase, 298.15 K, some bonds left out, from a machine-learned potential, ±0.6 kcal/mol)

CN(C)c1csnn1

bond  radicals formed                         bond dissociation enthalpy (kcal/mol)
C-H   CN(C)c1[c]snn1 + hydrogen atom ([H])    109.5
C-N   C[N]C + [c]1csnn1                       101.4
C-H   [CH2]N(C)c1csnn1 + hydrogen atom ([H])  92.5
C-N   methyl radical ([CH3]) + C[N]c1csnn1    72.1

CN(C)c1nc(C(=O)Nc2ccc(O)c3scnc23)nnc1C=O

bond  radicals formed                                                     bond dissociation enthalpy (kcal/mol)
C-N   CN(C)c1nc(C([NH])=O)nnc1C=O + Oc1cc[c]c2ncsc12                      119.1
C-H   CN(C)c1nc(C(=O)Nc2[c]cc(O)c3scnc23)nnc1C=O + hydrogen atom ([H])    114.3
C-H   CN(C)c1nc(C(=O)Nc2c[c]c(O)c3scnc23)nnc1C=O + hydrogen atom ([H])    113.5
C-O   CN(C)c1nc(C(=O)Nc2cc[c]c3scnc23)nnc1C=O + hydroxyl radical ([OH])   111.7
C-H   CN(C)c1nc(C(=O)Nc2ccc(O)c3s[c]nc23)nnc1C=O + hydrogen atom ([H])    111.3
N-H   CN(C)c1nc(C(=O)[N]c2ccc(O)c3scnc23)nnc1C=O + hydrogen atom ([H])    103.3
C-N   C[N]C + O=Cc1[c]nc(C(=O)Nc2ccc(O)c3scnc23)nn1                       101.6
C-C   CN(C)c1n[c]nnc1C=O + O=[C]Nc1ccc(O)c2scnc12                         98.8
C-H   CN(C)c1nc(C(=O)Nc2ccc(O)c3scnc23)nnc1[C]=O + hydrogen atom ([H])    93.2
C-H   [CH2]N(C)c1nc(C(=O)Nc2ccc(O)c3scnc23)nnc1C=O + hydrogen atom ([H])  92.8
C-C   CN(C)c1[c]nnc(C(=O)Nc2ccc(O)c3scnc23)n1 + formyl radical ([CH]=O)   87.5
C-N   CN(C)c1nc([C]=O)nnc1C=O + [NH]c1ccc(O)c2scnc12                      87.2
C-N   methyl radical ([CH3]) + C[N]c1nc(C(=O)Nc2ccc(O)c3scnc23)nnc1C=O    84.3
O-H   CN(C)c1nc(C(=O)Nc2ccc([O])c3scnc23)nnc1C=O + hydrogen atom ([H])    79.6

CN(C)c1nc(F)no1

bond  radicals formed                            bond dissociation enthalpy (kcal/mol)
C-F   CN(C)c1n[c]no1 + fluorine atom ([F])       130.3
C-N   C[N]C + Fc1n[c]on1                         113.9
C-H   [CH2]N(C)c1nc(F)no1 + hydrogen atom ([H])  93.7
C-N   methyl radical ([CH3]) + C[N]c1nc(F)no1    79.3

CN(C)c1nc2cnccc2o1

bond  radicals formed                               bond dissociation enthalpy (kcal/mol)
C-H   CN(C)c1nc2cnc[c]c2o1 + hydrogen atom ([H])    114.8
C-N   C[N]C + [c]1nc2cnccc2o1                       110.9
C-H   CN(C)c1nc2[c]nccc2o1 + hydrogen atom ([H])    108.2
C-H   CN(C)c1nc2cn[c]cc2o1 + hydrogen atom ([H])    107.5
C-H   [CH2]N(C)c1nc2cnccc2o1 + hydrogen atom ([H])  92.7
C-N   methyl radical ([CH3]) + C[N]c1nc2cnccc2o1    73.8

CN(C)c1ncc(CCC(=O)c2nn[nH]n2)c(C#N)c1[Si](C)(C)C

bond  radicals formed                                                             bond dissociation enthalpy (kcal/mol)
C-C   CN(C)c1ncc(CCC(=O)c2nn[nH]n2)[c]c1[Si](C)(C)C + [C]#N                       129.0
C-C   CN(C)c1nc[c]c(C#N)c1[Si](C)(C)C + [CH2]CC(=O)c1nn[nH]n1                     108.0
C-H   CN(C)c1n[c]c(CCC(=O)c2nn[nH]n2)c(C#N)c1[Si](C)(C)C + hydrogen atom ([H])    107.2
N-H   CN(C)c1ncc(CCC(=O)C2=N[N]N=N2)c(C#N)c1[Si](C)(C)C + hydrogen atom ([H])     105.8
C-C   CN(C)c1ncc(CC[C]=O)c(C#N)c1[Si](C)(C)C + [c]1nn[nH]n1                       104.9
C-H   [CH2][Si](C)(C)c1c(N(C)C)ncc(CCC(=O)c2nn[nH]n2)c1C#N + hydrogen atom ([H])  101.0
C-Si  CN(C)c1[c]c(C#N)c(CCC(=O)c2nn[nH]n2)cn1 + C[Si](C)C                         99.4
C-H   [CH2]N(C)c1ncc(CCC(=O)c2nn[nH]n2)c(C#N)c1[Si](C)(C)C + hydrogen atom ([H])  92.3
C-H   CN(C)c1ncc(C[CH]C(=O)c2nn[nH]n2)c(C#N)c1[Si](C)(C)C + hydrogen atom ([H])   91.8
C-N   C[N]C + C[Si](C)(C)c1[c]ncc(CCC(=O)c2nn[nH]n2)c1C#N                         90.8
C-Si  CN(C)c1ncc(CCC(=O)c2nn[nH]n2)c(C#N)c1[Si](C)C + methyl radical ([CH3])      90.4
C-C   [CH2]Cc1cnc(N(C)C)c([Si](C)(C)C)c1C#N + O=[C]c1nn[nH]n1                     89.7
C-H   CN(C)c1ncc([CH]CC(=O)c2nn[nH]n2)c(C#N)c1[Si](C)(C)C + hydrogen atom ([H])   89.1
C-C   [CH2]c1cnc(N(C)C)c([Si](C)(C)C)c1C#N + [CH2]C(=O)c1nn[nH]n1                 71.4
C-N   methyl radical ([CH3]) + C[N]c1ncc(CCC(=O)c2nn[nH]n2)c(C#N)c1[Si](C)(C)C    70.3

CN(C)c1nccc(OCP(C)C)n1

bond  radicals formed                                   bond dissociation enthalpy (kcal/mol)
C-H   CN(C)c1nc[c]c(OCP(C)C)n1 + hydrogen atom ([H])    117.2
C-H   CN(C)c1n[c]cc(OCP(C)C)n1 + hydrogen atom ([H])    106.9
C-N   C[N]C + CP(C)COc1ccn[c]n1                         103.1
C-H   [CH2]P(C)COc1ccnc(N(C)C)n1 + hydrogen atom ([H])  97.9
C-O   CN(C)c1n[c]ccn1 + CP(C)C[O]                       97.2
C-H   CN(C)c1nccc(O[CH]P(C)C)n1 + hydrogen atom ([H])   94.4
C-H   [CH2]N(C)c1nccc(OCP(C)C)n1 + hydrogen atom ([H])  91.1
C-N   methyl radical ([CH3]) + C[N]c1nccc(OCP(C)C)n1    83.0
C-P   C[P]COc1ccnc(N(C)C)n1 + methyl radical ([CH3])    74.7
C-O   CN(C)c1nccc([O])n1 + [CH2]P(C)C                   71.3
C-P   [CH2]Oc1ccnc(N(C)C)n1 + C[P]C                     70.6

CN(C)c1ncccc1C(O)C1CCCCC1CO

bond  radicals formed                                           bond dissociation enthalpy (kcal/mol)
C-H   CN(C)c1nc[c]cc1C(O)C1CCCCC1CO + hydrogen atom ([H])       113.4
C-H   CN(C)c1ncc[c]c1C(O)C1CCCCC1CO + hydrogen atom ([H])       112.7
C-H   CN(C)c1n[c]ccc1C(O)C1CCCCC1CO + hydrogen atom ([H])       107.2
O-H   CN(C)c1ncccc1C(O)C1CCCCC1C[O] + hydrogen atom ([H])       104.6
O-H   CN(C)c1ncccc1C([O])C1CCCCC1CO + hydrogen atom ([H])       103.8
C-H   CN(C)c1ncccc1C(O)C1[CH]CCCC1CO + hydrogen atom ([H])      99.3
C-H   CN(C)c1ncccc1C(O)C1CC[CH]CC1CO + hydrogen atom ([H])      99.0
C-H   CN(C)c1ncccc1C(O)C1CCC[CH]C1CO + hydrogen atom ([H])      98.9
C-H   CN(C)c1ncccc1C(O)C1C[CH]CCC1CO + hydrogen atom ([H])      98.8
C-H   CN(C)c1ncccc1C(O)C1CCCC[C]1CO + hydrogen atom ([H])       96.8
C-H   CN(C)c1ncccc1C(O)[C]1CCCCC1CO + hydrogen atom ([H])       95.9
C-H   CN(C)c1ncccc1C(O)C1CCCCC1[CH]O + hydrogen atom ([H])      94.9
C-O   [CH2]C1CCCCC1C(O)c1cccnc1N(C)C + hydroxyl radical ([OH])  94.8
C-C   CN(C)c1[c]cccn1 + O[CH]C1CCCCC1CO                         94.2
C-H   [CH2]N(C)c1ncccc1C(O)C1CCCCC1CO + hydrogen atom ([H])     93.6
C-N   C[N]C + OCC1CCCCC1C(O)c1[c]nccc1                          91.2
C-O   CN(C)c1ncccc1[CH]C1CCCCC1CO + hydroxyl radical ([OH])     87.7
C-C   CN(C)c1ncccc1C(O)C1[CH]CCCC1 + [CH2]O                     86.1
C-H   CN(C)c1ncccc1[C](O)C1CCCCC1CO + hydrogen atom ([H])       84.4
C-N   methyl radical ([CH3]) + C[N]c1ncccc1C(O)C1CCCCC1CO       73.5
C-C   CN(C)c1ncccc1[CH]O + OCC1[CH]CCCC1                        69.6

CN(C)c1ncn[nH]1

bond  radicals formed                            bond dissociation enthalpy (kcal/mol)
C-H   CN(C)c1n[c]n[nH]1 + hydrogen atom ([H])    118.0
C-N   C[N]C + [c]1ncn[nH]1                       105.2
C-H   [CH2]N(C)c1ncn[nH]1 + hydrogen atom ([H])  93.4
N-H   CN(C)C1=NC=N[N]1 + hydrogen atom ([H])     87.2